**Enthalpies of isomers (computed, isolated molecules, 298.15 K)**

C12H13N3 (±0.011 eV)

isomer: enthalpy above the lowest of these (eV)
- C#C[C@H]1CC[C@@H](/C=N/c2cncnc2)C1: 0.000
- C#C[C@H]1CC[C@H](/C=N\c2cncnc2)C1: 0.104
- C#C[C@H]1CC[C@H](/C=N/c2cncnc2)C1: 0.018
- C#C[C@H]1CC[C@@H](/C=N\c2cncnc2)C1: 0.097

C15H23N3O2S3 (±0.04 eV)

- CC(C)(C)Sc1cnc(CS[C@H]2N[C@@H]3COS[C@]3(C)[C@H]2O)cn1: 0.823
- O=C(N[C@H]1CCS[C@H](S)C1)[C@H]1C[C@@H](COc2ccns2)CCN1: 0.000
- CC[C@]12N[C@@H](NN)S[C@H]1[C@H](Cc1cccc(S(C)(=O)=O)c1)CS2: 0.707

C8H12N2O3S2 (±0.03 eV)

- C#C[C@]1(/C(=N/O)S(N)(=O)=O)CCC[C@H]1S: 3.691
- C[C@H]1C[C@]1([C@@H](O)c1ncsn1)S(C)(=O)=O: 1.058
- O=S(=O)(N[C@H]1CCCCS1)c1ccno1: 1.952
- CS(=O)(=O)[C@H](N)C(=O)NCc1cccs1: 0.074
- N#C[C@H]1CC[C@@H](SCC=O)[C@@H]1S(N)(=O)=O: 0.569
- C[C@]1(NO)O[C@H](Oc2cscn2)CCS1: 1.972
- N#C[C@H]1OC[C@]2(S(N)(=O)=O)CCC[C@@H]2S1: 0.852
- CS(=O)(=O)CNC(=O)[C@H](N)c1cccs1: 0.000

C9H14N2O2S2 (±0.011 eV)

- CC(=O)N[C@H]1SC[C@H]1NC(=O)[C@H]1CCS1: 0.085
- CC(=O)N[C@H]1SC[C@@H]1NC(=O)[C@H]1CCS1: 0.000
- CC(=O)N[C@H]1SC[C@H]1NC(=O)[C@@H]1CCS1: 0.079
- CC(=O)N[C@H]1SC[C@@H]1NC(=O)[C@@H]1CCS1: 0.061